Calculated bond dissociation enthalpies (gas phase, 298.15 K, ±0.5 kcal/mol)

CC(=O)OCC(=O)NCB(O)O:

| bond | radicals formed | bond dissociation enthalpy (kcal/mol) |
| --- | --- | --- |
| B-O | CC(=O)OCC(=O)NC[B]O + hydroxyl radical, [OH] | 150.0 |
| O-H | CC(=O)OCC(=O)NCB([O])O + hydrogen atom, [H] | 115.9 |
| N-H | CC(=O)OCC(=O)[N]CB(O)O + hydrogen atom, [H] | 104.4 |
| C-H | [CH2]C(=O)OCC(=O)NCB(O)O + hydrogen atom, [H] | 99.3 |
| C-B | [CH2]NC(=O)COC(C)=O + O[B]O | 98.9 |
| C-N | CC(=O)OC[C]=O + [NH]CB(O)O | 98.8 |
| C-O | acetyl radical, C[C]=O + [O]CC(=O)NCB(O)O | 97.6 |
| C-N | CC(=O)OCC([NH])=O + [CH2]B(O)O | 94.8 |
| C-C | methyl radical, [CH3] + O=[C]OCC(=O)NCB(O)O | 94.6 |
| C-H | CC(=O)O[CH]C(=O)NCB(O)O + hydrogen atom, [H] | 92.1 |
| C-C | [CH2]OC(C)=O + O=[C]NCB(O)O | 87.8 |
| C-H | CC(=O)OCC(=O)N[CH]B(O)O + hydrogen atom, [H] | 86.0 |
| C-O | CC([O])=O + [CH2]C(=O)NCB(O)O | 83.6 |

C1=CC(Cc2ccccc2)CC1:

| bond | radicals formed | bond dissociation enthalpy (kcal/mol) |
| --- | --- | --- |
| C-H | [C]1=CCCC1Cc1ccccc1 + hydrogen atom, [H] | 113.7 |
| C-H | [C]1=CC(Cc2ccccc2)CC1 + hydrogen atom, [H] | 113.5 |
| C-H | [c]1ccc(CC2C=CCC2)cc1 + hydrogen atom, [H] | 112.9 |
| C-H | [c]1cccc(CC2C=CCC2)c1 + hydrogen atom, [H] | 112.4 |
| C-H | [c]1ccccc1CC1C=CCC1 + hydrogen atom, [H] | 112.2 |
| C-C | [CH2]C1C=CCC1 + phenyl radical, [c]1ccccc1 | 103.3 |
| C-H | [CH]1CC=CC1Cc1ccccc1 + hydrogen atom, [H] | 97.1 |
| C-H | [CH](c1ccccc1)C1C=CCC1 + hydrogen atom, [H] | 88.4 |
| C-H | [CH]1C=CC(Cc2ccccc2)C1 + hydrogen atom, [H] | 84.5 |
| C-H | C1=C[C](Cc2ccccc2)CC1 + hydrogen atom, [H] | 82.7 |
| C-C | [CH]1C=CCC1 + benzyl radical, [CH2]c1ccccc1 | 62.1 |

NCC1CC(C(F)(F)F)C(=O)O1:

| bond | radicals formed | bond dissociation enthalpy (kcal/mol) |
| --- | --- | --- |
| C-F | NCC1CC([C](F)F)C(=O)O1 + fluorine atom, [F] | 126.7 |
| N-H | [NH]CC1CC(C(F)(F)F)C(=O)O1 + hydrogen atom, [H] | 101.7 |
| C-H | NCC1[CH]C(C(F)(F)F)C(=O)O1 + hydrogen atom, [H] | 100.2 |
| C-H | NC[C]1CC(C(F)(F)F)C(=O)O1 + hydrogen atom, [H] | 98.2 |
| C-H | NCC1C[C](C(F)(F)F)C(=O)O1 + hydrogen atom, [H] | 97.1 |
| C-H | N[CH]C1CC(C(F)(F)F)C(=O)O1 + hydrogen atom, [H] | 92.5 |
| C-C | NCC1C[CH]C(=O)O1 + F[C](F)F | 91.6 |
| C-N | amino radical, [NH2] + [CH2]C1CC(C(F)(F)F)C(=O)O1 | 88.8 |
| C-C | [CH2]N + O=C1O[CH]CC1C(F)(F)F | 84.7 |

O=C(O)c1ncoc1F:

| bond | radicals formed | bond dissociation enthalpy (kcal/mol) |
| --- | --- | --- |
| C-F | O=C(O)c1[c]ocn1 + fluorine atom, [F] | 130.4 |
| C-H | O=C(O)c1n[c]oc1F + hydrogen atom, [H] | 119.9 |
| C-C | O=[C]O + Fc1[c]nco1 | 111.9 |
| O-H | [O]C(=O)c1ncoc1F + hydrogen atom, [H] | 110.9 |
| C-O | O=[C]c1ncoc1F + hydroxyl radical, [OH] | 109.1 |

CC(CO)CF:

| bond | radicals formed | bond dissociation enthalpy (kcal/mol) |
| --- | --- | --- |
| C-F | [CH2]C(C)CO + fluorine atom, [F] | 113.5 |
| O-H | CC(C[O])CF + hydrogen atom, [H] | 104.9 |
| C-H | [CH2]C(CO)CF + hydrogen atom, [H] | 102.4 |
| C-H | CC([CH]F)CO + hydrogen atom, [H] | 100.2 |
| C-H | C[C](CO)CF + hydrogen atom, [H] | 98.0 |
| C-H | CC([CH]O)CF + hydrogen atom, [H] | 95.7 |
| C-O | [CH2]C(C)CF + hydroxyl radical, [OH] | 94.8 |
| C-C | C[CH]CO + [CH2]F | 91.4 |
| C-C | methyl radical, [CH3] + OC[CH]CF | 90.3 |
| C-C | C[CH]CF + [CH2]O | 86.3 |

N=C(CS)C1CC1:

| bond | radicals formed | bond dissociation enthalpy (kcal/mol) |
| --- | --- | --- |
| C-H | N=C(CS)C1[CH]C1 + hydrogen atom, [H] | 109.1 |
| C-H | N=C(CS)[C]1CC1 + hydrogen atom, [H] | 102.7 |
| C-C | N=[C]CS + [CH]1CC1 | 101.1 |
| N-H | [N]=C(CS)C1CC1 + hydrogen atom, [H] | 92.9 |
| S-H | N=C(C[S])C1CC1 + hydrogen atom, [H] | 87.2 |
| C-H | N=C([CH]S)C1CC1 + hydrogen atom, [H] | 86.0 |
| C-C | N=[C]C1CC1 + [CH2]S | 82.6 |
| C-S | [CH2]C(=N)C1CC1 + sulfanyl radical, [SH] | 65.8 |

CC(=O)NC1CC(C(C)=O)OC1=O:

| bond | radicals formed | bond dissociation enthalpy (kcal/mol) |
| --- | --- | --- |
| N-H | CC(=O)[N]C1CC(C(C)=O)OC1=O + hydrogen atom, [H] | 107.9 |
| C-H | CC(=O)NC1[CH]C(C(C)=O)OC1=O + hydrogen atom, [H] | 98.3 |
| C-H | [CH2]C(=O)NC1CC(C(C)=O)OC1=O + hydrogen atom, [H] | 98.1 |
| C-N | acetyl radical, C[C]=O + CC(=O)C1CC([NH])C(=O)O1 | 96.7 |
| C-H | [CH2]C(=O)C1CC(NC(C)=O)C(=O)O1 + hydrogen atom, [H] | 95.5 |
| C-N | CC([NH])=O + CC(=O)C1C[CH]C(=O)O1 | 90.6 |
| C-C | methyl radical, [CH3] + CC(=O)C1CC(N[C]=O)C(=O)O1 | 89.8 |
| C-C | CC(=O)NC1CC([C]=O)OC1=O + methyl radical, [CH3] | 86.8 |
| C-H | CC(=O)NC1C[C](C(C)=O)OC1=O + hydrogen atom, [H] | 86.6 |
| C-H | CC(=O)N[C]1CC(C(C)=O)OC1=O + hydrogen atom, [H] | 84.0 |
| C-C | CC(=O)NC1C[CH]OC1=O + acetyl radical, C[C]=O | 80.6 |

CS(=O)(=O)c1nc(F)co1:

| bond | radicals formed | bond dissociation enthalpy (kcal/mol) |
| --- | --- | --- |
| C-F | CS(=O)(=O)c1n[c]co1 + fluorine atom, [F] | 129.0 |
| C-H | CS(=O)(=O)c1nc(F)[c]o1 + hydrogen atom, [H] | 124.3 |
| C-H | [CH2]S(=O)(=O)c1nc(F)co1 + hydrogen atom, [H] | 105.3 |
| C-S | C[S](=O)=O + Fc1co[c]n1 | 80.5 |
| C-S | methyl radical, [CH3] + O=[S](=O)c1nc(F)co1 | 74.9 |